Calculated positions (Å), a relaxed molecule. Atoms in the order of the SMILES, hydrogens last

## CSC/C(O)=C/OC(F)(F)F

Bonds of each atom but hydrogen, with their lengths:
C1: S2 1.803, H12 1.086, H13 1.088, H14 1.088
S2: C1 1.803, C3 1.810
C3: S2 1.810, C4 1.496, H15 1.088, H16 1.090
C4: C3 1.496, O5 1.351, C6 1.333
O5: C4 1.351, H17 0.969
C6: C4 1.333, O7 1.391, H18 1.077
O7: C6 1.391, C8 1.344
C8: O7 1.344, F9 1.318, F10 1.336, F11 1.339
F9: C8 1.318
F10: C8 1.336
F11: C8 1.339

Double bond: C4=C6

C4=C6 Z: O5 and O7 on the same side

18
CSC/C(O)=C/OC(F)(F)F
C 1.822 -1.039 1.379
S 2.740 -0.412 -0.040
C 1.605 0.898 -0.562
C 0.271 0.343 -0.948
O 0.260 -0.708 -1.797
C -0.861 0.880 -0.494
O -2.089 0.398 -0.936
C -2.913 -0.009 0.044
F -4.044 -0.401 -0.507
F -2.407 -1.025 0.748
F -3.185 0.967 0.919
H 2.387 -1.879 1.772
H 0.831 -1.377 1.082
H 1.738 -0.271 2.145
H 1.496 1.645 0.222
H 2.087 1.362 -1.423
H 1.141 -1.109 -1.761
H -0.882 1.739 0.156